# Computed enthalpies of homolysis (isolated molecules, 298.15 K, some bonds left out, ±2 kJ/mol)

## CCC#CCN

| bond | radicals formed | enthalpy of homolysis (kJ/mol) |
| --- | --- | --- |
| C-C | methyl radical ([CH3]) + [CH2]C#CCN | 328 |
| C-C | ethyl radical ([CH2]C) + [C]#CCN | 517 |
| C-C | [C]#CCC + [CH2]N | 486 |
| C-N | [CH2]C#CCC + amino radical ([NH2]) | 307 |
| C-H | [CH2]CC#CCN + hydrogen atom ([H]) | 428 |
| C-H | C[CH]C#CCN + hydrogen atom ([H]) | 369 |
| C-H | CCC#C[CH]N + hydrogen atom ([H]) | 343 |
| N-H | CCC#CC[NH] + hydrogen atom ([H]) | 423 |

## CCC(=O)c1nnon1

| bond | radicals formed | enthalpy of homolysis (kJ/mol) |
| --- | --- | --- |
| C-C | methyl radical ([CH3]) + [CH2]C(=O)c1nnon1 | 353 |
| C-C | ethyl radical ([CH2]C) + O=[C]c1nnon1 | 372 |
| C-C | CC[C]=O + [c]1nnon1 | 436 |
| C-H | [CH2]CC(=O)c1nnon1 + hydrogen atom ([H]) | 427 |
| C-H | C[CH]C(=O)c1nnon1 + hydrogen atom ([H]) | 378 |

## C#CCOC(=O)C=C

| bond | radicals formed | enthalpy of homolysis (kJ/mol) |
| --- | --- | --- |
| C-C | [C]#C + [CH2]OC(=O)C=C | 505 |
| C-O | C#C[CH2] + C=CC([O])=O | 314 |
| C-O | C#CC[O] + C=C[C]=O | 417 |
| C-C | C#CCO[C]=O + vinyl radical ([CH]=C) | 441 |
| C-H | [C]#CCOC(=O)C=C + hydrogen atom ([H]) | 560 |
| C-H | C#C[CH]OC(=O)C=C + hydrogen atom ([H]) | 365 |
| C-H | C#CCOC(=O)[C]=C + hydrogen atom ([H]) | 471 |
| C-H | [CH]=CC(=O)OCC#C + hydrogen atom ([H]) | 470 |

## (4-methylphenyl)acetylene (C#Cc1ccc(C)cc1)

| bond | radicals formed | enthalpy of homolysis (kJ/mol) |
| --- | --- | --- |
| C-C | [C]#C + Cc1cc[c]cc1 | 586 |
| C-C | C#Cc1cc[c]cc1 + methyl radical ([CH3]) | 434 |
| C-H | [C]#Cc1ccc(C)cc1 + hydrogen atom ([H]) | 544 |
| C-H | C#Cc1[c]cc(C)cc1 + hydrogen atom ([H]) | 476 |
| C-H | C#Cc1c[c]c(C)cc1 + hydrogen atom ([H]) | 472 |
| C-H | C#Cc1ccc([CH2])cc1 + hydrogen atom ([H]) | 371 |

## COC(=O)CN=CCS

| bond | radicals formed | enthalpy of homolysis (kJ/mol) |
| --- | --- | --- |
| C-O | methyl radical ([CH3]) + [O]C(=O)CN=CCS | 369 |
| C-O | methoxy radical (C[O]) + O=[C]CN=CCS | 418 |
| C-C | CO[C]=O + [CH2]N=CCS | 333 |
| C-N | [CH2]C(=O)OC + [N]=CCS | 295 |
| C-C | [CH]=NCC(=O)OC + [CH2]S | 357 |
| C-S | [CH2]C=NCC(=O)OC + sulfanyl radical ([SH]) | 270 |
| C-H | [CH2]OC(=O)CN=CCS + hydrogen atom ([H]) | 417 |
| C-H | COC(=O)[CH]N=CCS + hydrogen atom ([H]) | 354 |
| C-H | COC(=O)CN=[C]CS + hydrogen atom ([H]) | 414 |
| C-H | COC(=O)CN=C[CH]S + hydrogen atom ([H]) | 356 |
| S-H | COC(=O)CN=CC[S] + hydrogen atom ([H]) | 368 |

## OOCCF

| bond | radicals formed | enthalpy of homolysis (kJ/mol) |
| --- | --- | --- |
| O-O | hydroxyl radical ([OH]) + [O]CCF | 187 |
| C-O | [O]O + [CH2]CF | 292 |
| C-F | [CH2]COO + fluorine atom ([F]) | 471 |
| O-H | [O]OCCF + hydrogen atom ([H]) | 360 |
| C-H | OOC[CH]F + hydrogen atom ([H]) | 418 |